**Computed reaction energies (isolated molecules, 298.15 K, ±0.8 kcal/mol)**

reaction	ΔH (kcal/mol)	Gibbs energy of reaction (kcal/mol)	log10 K
CSc1cc(-c2ccccc2)[nH]n1 + chlorine (ClCl) ⇌ ClCSc1cc(-c2ccccc2)[nH]n1 + hydrogen chloride (Cl)	-26.1	-25.2	18.5
CSc1cc(-c2ccccc2)[nH]n1 + chlorine (ClCl) ⇌ CSc1n[nH]c(-c2ccccc2)c1Cl + hydrogen chloride (Cl)	-26.2	-25.6	18.8
CSc1cc(-c2ccccc2)[nH]n1 + hydrogen peroxide (OO) ⇌ CS(=O)c1cc(-c2ccccc2)[nH]n1 + water (O)	-48.7	-47.1	34.5
CSc1cc(-c2ccccc2)[nH]n1 + nitric acid (O[N+](=O)[O-]) ⇌ CSc1cc(-c2cccc([N+](=O)[O-])c2)[nH]n1 + water (O)	-29.8	-28.2	20.7